Calculated positions (Å) and forces (kcal/mol/Å, ±0.2), a distorted molecule. Atoms in the order of the SMILES, hydrogens last

CC(C)(C)[C@H]1C=C[C@H]([C@@H]2CO2)C=C1

Energy above the relaxed shape: 19.9 kcal/mol

Positions:
C1 -0.676 2.052 0.698
C2 0.065 1.239 1.660
C3 -0.822 0.987 2.930
C4 1.333 1.890 2.184
C5 0.418 -0.207 1.060
C6 -0.815 -0.965 0.633
C7 -1.110 -1.301 -0.568
C8 -0.239 -1.000 -1.766
C9 -0.050 -2.186 -2.597
C10 0.047 -2.128 -4.096
O11 -1.124 -2.620 -3.370
C12 1.051 -0.362 -1.383
C13 1.363 -0.025 -0.066
H14 -0.084 2.282 -0.152
H15 -1.641 1.614 0.343
H16 -0.938 3.038 1.183
H17 -1.819 0.564 2.700
H18 -1.034 1.877 3.417
H19 -0.371 0.284 3.647
H20 1.955 2.199 1.325
H21 1.920 1.224 2.805
H22 1.071 2.763 2.723
H23 0.913 -0.755 1.830
H24 -1.491 -1.292 1.451
H25 -2.050 -1.832 -0.792
H26 -0.826 -0.219 -2.423
H27 0.484 -3.038 -2.102
H28 -0.112 -1.203 -4.555
H29 0.576 -2.855 -4.611
H30 1.773 -0.200 -2.141
H31 2.316 0.328 0.121

Forces:
C1 -44.9 43.7 -0.4
C2 -6.2 -67.3 56.3
C3 -4.6 -46.8 -28.1
C4 10.6 -6.1 -40.3
C5 -16.3 30.0 -14.8
C6 8.9 10.7 91.8
C7 -23.6 -23.6 -80.7
C8 -36.6 62.6 -6.0
C9 33.1 -42.8 -22.2
C10 -27.6 -2.1 67.5
O11 -8.1 -0.3 -19.3
C12 6.8 9.4 78.9
C13 -47.3 -40.4 -81.9
H14 12.3 4.8 -21.5
H15 19.4 2.4 9.3
H16 4.4 -20.0 -11.7
H17 11.5 2.5 -5.5
H18 -3.1 43.3 23.2
H19 3.3 7.1 -6.6
H20 -1.3 -0.5 10.1
H21 -0.6 -2.9 3.7
H22 -3.1 21.3 15.6
H23 8.1 -8.6 19.1
H24 11.0 9.1 -13.6
H25 13.2 4.7 3.0
H26 19.8 -30.4 21.4
H27 -7.4 19.1 -8.1
H28 -4.2 27.9 -14.9
H29 19.6 -28.3 -18.8
H30 13.5 2.8 -14.7
H31 39.3 18.7 9.4